Computed bond lengths and angles (gas phase, atoms numbered as in the SMILES, hydrogens last)

**CC[C@@H]1C[C@@H](NO)[C@H](C#N)N[C@@H]1S**

bond: length (Å)
- C1-C2: 1.523
- C2-C3: 1.523
- C3-C4: 1.526
- C4-C5: 1.523
- C5-N6: 1.458
- N6-O7: 1.441
- C5-C8: 1.538
- C8-C9: 1.480
- C9#N10: 1.157
- C8-N11: 1.454
- N11-C12: 1.447
- C12-S13: 1.861
- C12-C3: 1.531

angle: value (degrees)
- C1-C2-C3: 113.9
- C2-C3-C4: 111.1
- C2-C3-C12: 114.0
- C4-C3-C12: 110.1
- C3-C4-C5: 112.3
- C4-C5-N6: 109.5
- C4-C5-C8: 110.1
- N6-C5-C8: 111.2
- C5-N6-O7: 107.2
- C5-C8-C9: 109.9
- C5-C8-N11: 109.4
- C9-C8-N11: 115.6
- C8-C9-N10: 177.7
- C8-N11-C12: 117.9

**Nc1cccc(-c2cccs2)c1**

bond: length (Å)
- N1-C2: 1.397
- C2:C3: 1.397
- C3:C4: 1.387
- C4:C5: 1.389
- C5:C6: 1.397
- C6-C7: 1.467
- C7:C8: 1.372
- C8:C9: 1.420
- C9:C10: 1.366
- C10:S11: 1.711
- C6:C12: 1.396
- C12:C2: 1.394
- S11:C7: 1.724

angle: value (degrees)
- N1-C2-C3: 120.4
- N1-C2-C12: 120.4
- C3-C2-C12: 119.1
- C2-C3-C4: 120.0
- C3-C4-C5: 120.9
- C4-C5-C6: 119.6
- C5-C6-C7: 121.1
- C5-C6-C12: 119.4
- C7-C6-C12: 119.6
- C6-C7-C8: 128.3
- C6-C7-S11: 121.2
- C8-C7-S11: 110.5
- C7-C8-C9: 113.1
- C8-C9-C10: 112.4

**CC/C(C)=C/c1ccc(C#N)cc1**

bond: length (Å)
- C1-C2: 1.528
- C2-C3: 1.504
- C3-C4: 1.502
- C3=C5: 1.343
- C5-C6: 1.469
- C6:C7: 1.399
- C7:C8: 1.387
- C8:C9: 1.395
- C9-C10: 1.433
- C10#N11: 1.158
- C9:C12: 1.396
- C12:C13: 1.385
- C13:C6: 1.401

angle: value (degrees)
- C1-C2-C3: 112.5
- C2-C3-C4: 115.5
- C2-C3-C5: 119.9
- C4-C3-C5: 124.6
- C3-C5-C6: 127.7
- C5-C6-C7: 122.9
- C5-C6-C13: 118.9
- C7-C6-C13: 118.2
- C6-C7-C8: 121.0
- C7-C8-C9: 119.9
- C8-C9-C10: 120.0
- C8-C9-C12: 119.9
- C10-C9-C12: 120.1
- C9-C10-N11: 179.9

**CC/C(C)=C\c1ccc(C#N)cc1**

bond: length (Å)
- C1-C2: 1.529
- C2-C3: 1.503
- C3-C4: 1.501
- C3=C5: 1.343
- C5-C6: 1.471
- C6:C7: 1.399
- C7:C8: 1.386
- C8:C9: 1.395
- C9-C10: 1.434
- C10#N11: 1.158
- C9:C12: 1.396
- C12:C13: 1.385
- C13:C6: 1.401

angle: value (degrees)
- C1-C2-C3: 113.2
- C2-C3-C4: 115.4
- C2-C3-C5: 124.6
- C4-C3-C5: 119.9
- C3-C5-C6: 127.9
- C5-C6-C7: 123.1
- C5-C6-C13: 118.7
- C7-C6-C13: 118.2
- C6-C7-C8: 121.0
- C7-C8-C9: 119.9
- C8-C9-C10: 120.0
- C8-C9-C12: 119.9
- C10-C9-C12: 120.1
- C9-C10-N11: 180.0